Geometry (calculated, isolated molecules, Å, at the energy minimum)

O=C(NCc1ccnnc1)[C@H]1C[C@H]2NCCCC[C@]23CC[C@H]13, C17H24N4O

Rotational constants (GHz): 0.423, 0.257, 0.222

46
O=C(NCc1ccnnc1)[C@H]1C[C@H]2NCCCC[C@]23CC[C@H]13 C17H24N4O
O -0.316 2.322 -0.231
C -0.779 1.786 0.764
N -0.277 2.073 2.001
C 1.002 2.754 2.107
C 2.129 1.888 1.604
C 2.713 2.059 0.367
C 3.696 1.144 -0.006
N 4.090 0.124 0.751
N 3.532 -0.044 1.951
C 2.594 0.805 2.355
C -1.890 0.755 0.758
C -2.615 0.634 -0.590
C -1.840 -0.402 -1.424
N -0.893 0.281 -2.286
C -0.007 -0.562 -3.065
C 1.317 -0.929 -2.392
C 1.165 -1.315 -0.923
C -0.058 -2.189 -0.649
C -1.327 -1.401 -0.358
C -2.473 -2.300 0.184
C -2.310 -1.674 1.587
C -1.306 -0.647 1.015
H -0.575 1.499 2.770
H 0.954 3.672 1.526
H 1.157 3.013 3.153
H 2.405 2.855 -0.296
H 4.192 1.215 -0.964
H 2.193 0.600 3.341
H -2.584 1.027 1.559
H -3.626 0.272 -0.403
H -2.687 1.584 -1.116
H -2.528 -0.944 -2.082
H -0.414 1.026 -1.798
H -0.561 -1.470 -3.315
H 0.209 -0.069 -4.016
H 1.771 -1.754 -2.948
H 2.009 -0.086 -2.469
H 1.090 -0.407 -0.315
H 2.073 -1.819 -0.590
H -0.231 -2.877 -1.483
H 0.133 -2.820 0.224
H -3.438 -2.096 -0.280
H -2.278 -3.370 0.121
H -3.211 -1.250 2.029
H -1.856 -2.350 2.308
H -0.343 -0.613 1.527

O=C(NCc1onc2c1CC2)c1cnsn1, C9H8N4O2S

Rotational constants (GHz): 1.065, 0.230, 0.219

24
O=C(NCc1onc2c1CC2)c1cnsn1 C9H8N4O2S
O -1.305 0.663 1.213
C -1.609 -0.405 0.705
N -0.842 -1.514 0.756
C 0.489 -1.447 1.329
C 1.469 -0.818 0.399
O 2.104 -1.675 -0.457
N 2.950 -0.959 -1.347
C 2.767 0.269 -0.960
C 1.873 0.437 0.106
C 2.024 1.950 0.094
C 3.042 1.757 -1.107
C -2.900 -0.567 -0.020
C -3.884 0.447 -0.132
N -4.942 0.076 -0.832
S -4.683 -1.457 -1.308
N -3.224 -1.693 -0.638
H -1.121 -2.306 0.201
H 0.433 -0.853 2.238
H 0.808 -2.455 1.580
H 1.118 2.491 -0.163
H 2.464 2.378 0.990
H 2.721 2.191 -2.050
H 4.063 2.057 -0.891
H -3.814 1.434 0.296

O=C(NCn1ccc(/C=C/c2cccc(Br)c2)c1)C1CCC1, C18H19BrN2O

Rotational constants (GHz): 0.335, 0.069, 0.060

41
O=C(NCn1ccc(/C=C/c2cccc(Br)c2)c1)C1CCC1 C18H19BrN2O
O 1.934 2.632 -1.180
C 1.875 3.012 -0.024
N 2.512 2.346 0.988
C 3.174 1.091 0.741
N 2.311 -0.057 0.879
C 2.183 -0.822 2.014
C 1.180 -1.731 1.813
C 0.659 -1.508 0.500
C -0.399 -2.224 -0.184
C -1.089 -3.252 0.340
C -2.156 -4.008 -0.315
C -2.788 -5.034 0.395
C -3.807 -5.785 -0.180
C -4.220 -5.533 -1.481
C -3.587 -4.515 -2.186
Br -4.124 -4.163 -3.965
C -2.573 -3.756 -1.629
C 1.381 -0.462 -0.039
C 1.162 4.272 0.379
C -0.107 4.652 -0.414
C 0.367 6.121 -0.396
C 1.793 5.601 -0.118
H 2.302 2.605 1.935
H 3.559 1.125 -0.274
H 3.997 0.974 1.442
H 2.832 -0.663 2.858
H 0.865 -2.480 2.518
H -0.623 -1.882 -1.188
H -0.851 -3.576 1.347
H -2.474 -5.242 1.409
H -4.282 -6.573 0.388
H -5.009 -6.108 -1.942
H -2.110 -2.979 -2.219
H 1.302 0.036 -0.991
H 0.988 4.307 1.455
H -0.044 4.224 -1.412
H -1.068 4.410 0.034
H -0.032 6.656 0.464
H 0.211 6.716 -1.291
H 2.422 6.149 0.579
H 2.335 5.425 -1.046